## Deprotonation enthalpies, calculated (gas phase, 298.15 K, ±0.5 kcal/mol)

### CN(C)C1COC(N[N+](=O)[O-])C1

ion formed: atom; deprotonation enthalpy (kcal/mol)
- CN(C)C1COC([N-][N+](=O)[O-])C1: N; 337.3

### CN(C)C1COC(OS(=O)(=O)O)C1

- CN(C)C1COC(OS(=O)(=O)[O-])C1: O; 314.0

### COC(=O)C1CC(C(=O)O)CO1

- COC(=O)C1CC(C(=O)[O-])CO1: O; 337.6
- COC(=O)C1C[C-](C(=O)O)CO1: C; 360.2
- COC(=O)[C-]1CC(C(=O)O)CO1: C; 363.5

### COC(=O)C1CC(C(C)=O)CO1

- [CH2-]C(=O)C1COC(C(=O)OC)C1: C; 358.1
- COC(=O)C1C[C-](C(C)=O)CO1: C; 360.5
- COC(=O)[C-]1CC(C(C)=O)CO1: C; 368.6

### COC(=O)C1CC(CN)CO1

- COC(=O)[C-]1CC(CN)CO1: C; 373.9
- COC(=O)C1CC(C[NH-])CO1: N; 389.1

### COC(=O)C1CC(Cc2ccccc2)CO1

- COC(=O)[C-]1CC(Cc2ccccc2)CO1: C; 373.7